Calculated geometry (gas phase, Å, at the energy minimum):

Cc1cc(/C=C\c2cn[nH]n2)cc(CCO)c1, C13H15N3O:

Rotational constants (GHz): 0.694, 0.349, 0.255

32
Cc1cc(/C=C\c2cn[nH]n2)cc(CCO)c1
H 2.7128 1.9747 2.4327
H -4.1899 -0.8802 2.2475
C -0.7601 -1.4733 -0.2107
O 0.7351 -0.5522 -2.6206
H 4.4057 2.8475 0.4898
H -1.1966 -3.0889 -1.5471
N 3.6843 2.3668 -1.4216
C 2.4820 1.6891 0.3372
C -2.0889 -1.2118 0.1255
C 0.2515 -0.8337 0.5001
H -2.8820 -1.7016 -0.4286
C -0.4251 -2.3309 -1.3997
N 2.5875 1.7124 -1.7534
C -2.4182 -0.3402 1.1610
H 0.6810 -0.0552 -1.7925
C -0.0498 0.0901 1.5008
H -0.1291 -2.1274 -3.5279
C 2.0626 1.4853 1.7178
C 0.9958 0.8383 2.2187
C -1.3867 0.3040 1.8404
H 0.8622 0.9046 3.2928
H -4.5056 -0.1503 0.6785
C 3.6362 2.3715 -0.0911
C -3.8527 -0.1135 1.5489
H 2.3592 1.4816 -2.7067
H -3.9796 0.8538 2.0312
N 1.8318 1.2820 -0.7609
C -0.3265 -1.4864 -2.6700
H 1.2849 -1.0391 0.2575
H 0.5257 -2.8422 -1.2447
H -1.6264 1.0023 2.6337
H -1.2812 -0.9769 -2.8385

C[C@H]1[C@H](Cl)C[C@H]2CS[C@@H](C(=O)Nc3cccc4c3CCC4)C[C@]21Br, C19H23BrClNOS:

Rotational constants (GHz): 0.354, 0.073, 0.073

47
C[C@H]1[C@H](Cl)C[C@H]2CS[C@@H](C(=O)Nc3cccc4c3CCC4)C[C@]21Br
C 0.7640 3.9147 3.2950
H -0.1784 0.1893 3.6449
C 0.3358 -0.5665 -3.1576
H 2.2792 3.6334 0.7293
H 0.2618 -2.4688 -4.0849
H -0.2378 1.6747 5.6060
Cl -2.9808 -4.5346 -3.8728
C 1.2281 3.8403 0.9545
C 0.0860 -2.8672 -2.0097
C -0.2317 -2.2235 -0.6643
C 0.7928 3.0812 2.1829
H 0.0832 -2.8844 0.1413
C 0.4095 -0.8626 -0.4681
H -1.4196 -4.6619 -0.3021
H -1.3148 -2.1074 -0.5726
H -0.3465 -4.5923 -3.1669
C 0.0600 2.0785 4.6485
C -1.7353 -2.1013 -3.3788
S -0.2045 0.3366 -1.6887
C -2.1009 -3.4575 -2.7468
C 1.0315 5.3067 1.3815
H 0.0362 -5.4923 -0.8647
N 0.5484 0.9468 1.1334
H 1.7149 5.9873 0.8780
O -0.3356 -1.0536 1.8046
H 1.4257 -0.5839 -3.1780
H 0.6494 3.5940 0.0621
H 0.3708 4.0689 5.4086
H 1.4929 -0.9413 -0.5978
Br 1.9862 -3.3765 -2.0102
H -2.0348 -2.0558 -4.4230
H 2.2441 5.4575 3.1887
H -2.2369 -1.2937 -2.8464
H 0.0136 5.6096 1.1351
H -2.7754 -3.3319 -1.9033
H 0.8817 1.4224 0.3097
C -0.7822 -4.1004 -2.2943
H -1.5450 -5.9426 -1.5071
C 1.1978 5.3060 2.9103
C 0.4672 1.7301 2.2997
H -0.0093 0.0175 -4.0107
C 0.0909 1.2266 3.5467
C 0.3989 3.4234 4.5414
C 0.1501 -0.3423 0.9472
C -0.2108 -1.9825 -3.2277
C -0.9347 -5.1055 -1.1715
H 0.6144 6.0850 3.3988